Calculated reaction enthalpies from bond strengths (isolated molecules, 298.15 K, bond dissociation enthalpies in kcal/mol, ±0.5 kcal/mol)

CC(C)CNC(=O)C(N)C=O + C (methane) → CC (ethane) + CCCNC(=O)C(N)C=O
Broken: C-C in CC(C)CNC(=O)C(N)C=O 89.4, C-H in C (methane) 104.7
Formed: C-C in CC (ethane) 90.0, C-H in CCCNC(=O)C(N)C=O 99.4
ΔH = 194.1 - 189.4 = 4.7 kcal/mol

CC(C)CNC(=O)C(N)S(C)(=O)=O + F (hydrogen fluoride) → NF + CC(C)CNC(=O)CS(C)(=O)=O
Broken: N-C in CC(C)CNC(=O)C(N)S(C)(=O)=O 88.4, F-H in F (hydrogen fluoride) 136.3
Formed: N-F in NF 69.7, C-H in CC(C)CNC(=O)CS(C)(=O)=O 100.4
ΔH = 224.7 - 170.1 = 54.6 kcal/mol

CC(C)CNC(=O)C(N)[N+](=O)[O-] + [H][H] (hydrogen) → CC(C)CNC=O + NC[N+](=O)[O-]
Broken: C-C in CC(C)CNC(=O)C(N)[N+](=O)[O-] 72.5, H-H in [H][H] (hydrogen) 104.1
Formed: C-H in CC(C)CNC=O 94.1, C-H in NC[N+](=O)[O-] 83.3
ΔH = 176.6 - 177.4 = -0.8 kcal/mol

CC(N)C(=O)NCC(=O)O + OO (hydrogen peroxide) → NC(O)C(=O)NCC(=O)O + CO (methanol)
Broken: C-C in CC(N)C(=O)NCC(=O)O 78.0, O-O in OO (hydrogen peroxide) 50.1
Formed: C-O in NC(O)C(=O)NCC(=O)O 89.1, C-O in CO (methanol) 91.8
ΔH = 128.1 - 180.9 = -52.8 kcal/mol

CC(N)C(=O)NCC(F)(F)F + Cl (hydrogen chloride) → CC(N)(Cl)C(=O)NCC(F)(F)F + [H][H] (hydrogen)
Broken: C-H in CC(N)C(=O)NCC(F)(F)F 82.8, Cl-H in Cl (hydrogen chloride) 103.0
Formed: C-Cl in CC(N)(Cl)C(=O)NCC(F)(F)F 68.6, H-H in [H][H] (hydrogen) 104.1
ΔH = 185.8 - 172.7 = 13.1 kcal/mol

CC(N)C(=O)NCCO + CCl (chloromethane) → CCNC(=O)C(C)N + OCCl
Broken: C-C in CC(N)C(=O)NCCO 82.3, C-Cl in CCl (chloromethane) 83.6
Formed: C-C in CCNC(=O)C(C)N 83.1, C-Cl in OCCl 83.2
ΔH = 165.9 - 166.3 = -0.4 kcal/mol